**Electron affinities of radicals (computed, isolated molecules, 298.15 K, ±2 kJ/mol)**

radical                    anion                       electron affinity (kJ/mol)
C[Si](C)(C)OC=CC[NH]       C[Si](C)(C)OC=CC[NH-]       91.4
C[Si](C)(C)OC=C[NH]        C[Si](C)(C)OC=C[NH-]        109.5
C[Si](C)(C)OC=C[CH]C(=O)O  C[Si](C)(C)OC=C[CH-]C(=O)O  164.6
C[Si](C)(C)OC=CC[O]        C[Si](C)(C)OC=CC[O-]        191.1
C[Si](C)(C)OC=CCC[O]       C[Si](C)(C)OC=CCC[O-]       192.5
C[Si](C)(C)OC=CCC([O])=O   C[Si](C)(C)OC=CCC(=O)[O-]   336.9